# Calculated conformers (gas phase, atoms numbered as in the SMILES, hydrogens last, ±0.4 kJ/mol)

## COC(=O)[C@@H]1C[C@]2(OCc3csnn3)O[C@@H]2O1

conformer: shape | energy above the lowest (kJ/mol)
1: C1-O2-C3-O4 2°; O2-C3-C5-C6 143°; C6-C7-O8-C9 -43°; C7-O8-C9-C10 -68°; O8-C9-C10-C11 -13° | 0.0
2: C1-O2-C3-O4 2°; O2-C3-C5-C6 144°; C6-C7-O8-C9 -41°; C7-O8-C9-C10 -71°; O8-C9-C10-C11 -7° | 0.0
3: C1-O2-C3-O4 2°; O2-C3-C5-C6 145°; C6-C7-O8-C9 -52°; C7-O8-C9-C10 -87°; O8-C9-C10-C11 15° | 0.9
4: C1-O2-C3-O4 2°; O2-C3-C5-C6 142°; C6-C7-O8-C9 -72°; C7-O8-C9-C10 -180°; O8-C9-C10-C11 -1° | 1.2

## COC(=O)[C@@H]1C[C@@]23C[C@@H](C(F)F)[C@@H]2N[C@@H](N)C[C@]3(C)CN1

1: C1-O2-C3-O4 -1°; O2-C3-C5-C6 -54°; C8-C9-C10-F11 52°; N14-C15-N16-H35 -64° | 0.0
2: C1-O2-C3-O4 -2°; O2-C3-C5-C6 -54°; C8-C9-C10-F11 -68°; N14-C15-N16-H35 -63° | 1.6
3: C1-O2-C3-O4 -1°; O2-C3-C5-C6 -53°; C8-C9-C10-F11 170°; N14-C15-N16-H35 -175° | 1.9
4: C1-O2-C3-O4 2°; O2-C3-C5-C6 131°; C8-C9-C10-F11 -72°; N14-C15-N16-H35 51° | 5.3
5: C1-O2-C3-O4 1°; O2-C3-C5-C6 130°; C8-C9-C10-F11 51°; N14-C15-N16-H35 53° | 9.6

## COC(=O)[C@@H]1C[C@@]23C[C@@H](C(F)F)[C@H]2N[C@H](N)C[C@@]3(C)CN1

1: C1-O2-C3-O4 0°; O2-C3-C5-C6 -51°; C8-C9-C10-F11 -111°; N14-C15-N16-H35 58°; C3 on C5 axial; C8 on C7 axial; C13 on C7 equatorial; C17 on C18 axial; C19 on C18 equatorial; C6 on C7 axial; C8 on C7 equatorial; C9 on C13 equatorial; N16 on C15 axial; C19 on C18 axial; C20 on C18 equatorial | 0.0
2: C1-O2-C3-O4 -1°; O2-C3-C5-C6 -51°; C8-C9-C10-F11 -176°; N14-C15-N16-H35 -64°; C3 on C5 axial; C8 on C7 axial; C13 on C7 equatorial; C17 on C18 axial; C19 on C18 equatorial; C6 on C7 axial; C8 on C7 equatorial; C9 on C13 equatorial; N16 on C15 axial; C19 on C18 axial; C20 on C18 equatorial | 0.8
3: C1-O2-C3-O4 1°; O2-C3-C5-C6 151°; C8-C9-C10-F11 178°; N14-C15-N16-H35 73°; C3 on C5 axial; C8 on C7 axial; C13 on C7 equatorial; C17 on C18 axial; C19 on C18 equatorial; C6 on C7 axial; C8 on C7 equatorial; C9 on C13 equatorial; N16 on C15 axial; C19 on C18 axial; C20 on C18 equatorial | 1.3
4: C1-O2-C3-O4 0°; O2-C3-C5-C6 152°; C8-C9-C10-F11 -124°; N14-C15-N16-H35 57°; C3 on C5 axial; C8 on C7 axial; C13 on C7 equatorial; C17 on C18 axial; C19 on C18 equatorial; C6 on C7 axial; C8 on C7 equatorial; C9 on C13 equatorial; N16 on C15 axial; C19 on C18 axial; C20 on C18 equatorial | 2.3
5: C1-O2-C3-O4 0°; O2-C3-C5-C6 171°; C8-C9-C10-F11 -175°; N14-C15-N16-H35 -62° | 9.9